Computed conformers (isolated molecules, atoms numbered as in the SMILES, hydrogens last, ±0.4 kJ/mol):

**CC#CC(=O)CCC(=O)OC(F)(F)F**

conformer  shape                                                                                         relative energy (kJ/mol)
1          C3-C4-C6-C7 -179°; C4-C6-C7-C8 68°; C6-C7-C8-O9 21°; C7-C8-O10-C11 -177°; C8-O10-C11-F12 62°  0.00
2          C3-C4-C6-C7 177°; C4-C6-C7-C8 -67°; C6-C7-C8-O9 -20°; C7-C8-O10-C11 178°; C8-O10-C11-F12 61°  0.01
3          C3-C4-C6-C7 -180°; C4-C6-C7-C8 -180°; C6-C7-C8-O9 0°; C7-C8-O10-C11 180°; C8-O10-C11-F12 61°  2.77

**CC(C)c1cccc(/N=C(/c2ccccc2)S(C)(=O)=O)c1**

conformer  shape                                                                           relative energy (kJ/mol)
1          C1-C2-C4-C5 126°; C7-C8-N9-C10 122°; N9-C10-C11-C12 31°; N9-C10-S17-C18 -34°    0.00
2          C1-C2-C4-C5 -64°; C7-C8-N9-C10 120°; N9-C10-C11-C12 -145°; N9-C10-S17-C18 -35°  2.38
3          C1-C2-C4-C5 158°; C7-C8-N9-C10 -120°; N9-C10-C11-C12 146°; N9-C10-S17-C18 33°   2.68
4          C1-C2-C4-C5 112°; C7-C8-N9-C10 66°; N9-C10-C11-C12 146°; N9-C10-S17-C18 35°     3.33
5          C1-C2-C4-C5 -63°; C7-C8-N9-C10 65°; N9-C10-C11-C12 146°; N9-C10-S17-C18 34°     3.52

**CC(C)c1cccc(/N=C(\c2ccccc2)S(C)(=O)=O)c1**

conformer  shape                                                                         relative energy (kJ/mol)
1          C1-C2-C4-C5 -116°; C7-C8-N9-C10 132°; N9-C10-C11-C12 -51°; N9-C10-S17-C18 0°  0.00
2          C1-C2-C4-C5 54°; C7-C8-N9-C10 131°; N9-C10-C11-C12 -49°; N9-C10-S17-C18 4°    2.16
3          C1-C2-C4-C5 -63°; C7-C8-N9-C10 131°; N9-C10-C11-C12 -48°; N9-C10-S17-C18 2°   2.33
4          C1-C2-C4-C5 -62°; C7-C8-N9-C10 54°; N9-C10-C11-C12 48°; N9-C10-S17-C18 -1°    3.82

**C#C[C@@](C)(N)O**

conformer  shape                                relative energy (kJ/mol)
1          C2-C3-N5-H11 54°; C2-C3-O6-H13 -48°  0.00
2          C2-C3-N5-H11 56°; C2-C3-O6-H13 40°   9.19